Calculated conformers (gas phase, atoms numbered as in the SMILES, hydrogens last, ±0.004 eV):

COCC(=S)S(C)(=O)=O

conformer: shape | relative energy (eV)
- 1: C1-O2-C3-C4 81°; O2-C3-C4-S5 9°; C3-C4-S6-C7 -173° | 0.000
- 2: C1-O2-C3-C4 -180°; O2-C3-C4-S5 -1°; C3-C4-S6-C7 178° | 0.027
- 3: C1-O2-C3-C4 -152°; O2-C3-C4-S5 -124°; C3-C4-S6-C7 -89° | 0.090
- 4: C1-O2-C3-C4 -162°; O2-C3-C4-S5 -123°; C3-C4-S6-C7 -87° | 0.092

CCOc1nc2c([N+](=O)[O-])ncnc2cc1C(C)=O

- 1: C1-C2-O3-C4 -179°; C2-O3-C4-N5 0°; C6-C7-N8-O9 -87°; C15-C16-C17-C18 -151° | 0.000
- 2: C1-C2-O3-C4 -80°; C2-O3-C4-N5 -1°; C6-C7-N8-O9 -94°; C15-C16-C17-C18 152° | 0.012

NCc1cocc1CN

- 1: H10-N1-C2-C3 54°; N1-C2-C3-C4 107°; C6-C7-C8-N9 -113°; C7-C8-N9-H18 180°; hydrogen bond N1-H···N9 2.28 Å | 0.000
- 2: H10-N1-C2-C3 -61°; N1-C2-C3-C4 -104°; C6-C7-C8-N9 113°; C7-C8-N9-H18 -61°; hydrogen bond N1-H···N9 2.28 Å | 0.037
- 3: H10-N1-C2-C3 49°; N1-C2-C3-C4 -130°; C6-C7-C8-N9 -135°; C7-C8-N9-H18 59° | 0.048
- 4: H10-N1-C2-C3 54°; N1-C2-C3-C4 -108°; C6-C7-C8-N9 -108°; C7-C8-N9-H18 -62° | 0.118
- 5: H10-N1-C2-C3 -53°; N1-C2-C3-C4 -98°; C6-C7-C8-N9 -117°; C7-C8-N9-H18 178° | 0.140